## Bond strengths, calculated (isolated molecules, 298.15 K, from a machine-learned potential, ±0.5 kcal/mol)

### O=C(O)c1cnc(C(=O)O)nc1

bond: radicals formed | bond dissociation enthalpy (kcal/mol)
C-O: O=[C]c1cnc(C(=O)O)nc1 + [OH] (hydroxyl radical) | 111.0
C-C: O=[C]O + O=C(O)c1nc[c]cn1 | 106.6
C-C: O=C(O)c1cn[c]nc1 + O=[C]O | 98.1
C-O: O=[C]c1ncc(C(=O)O)cn1 + [OH] (hydroxyl radical) | 108.8
O-H: [O]C(=O)c1cnc(C(=O)O)nc1 + [H] (hydrogen atom) | 112.3
C-H: O=C(O)c1[c]nc(C(=O)O)nc1 + [H] (hydrogen atom) | 108.6
O-H: [O]C(=O)c1ncc(C(=O)O)cn1 + [H] (hydrogen atom) | 110.4

### O=C(O)c1cnc(C(F)(F)F)nc1

C-O: O=[C]c1cnc(C(F)(F)F)nc1 + [OH] (hydroxyl radical) | 110.8
C-C: O=[C]O + FC(F)(F)c1nc[c]cn1 | 106.4
C-C: O=C(O)c1cn[c]nc1 + F[C](F)F | 102.8
C-F: O=C(O)c1cnc([C](F)F)nc1 + [F] (fluorine atom) | 115.6
O-H: [O]C(=O)c1cnc(C(F)(F)F)nc1 + [H] (hydrogen atom) | 112.1
C-H: O=C(O)c1[c]nc(C(F)(F)F)nc1 + [H] (hydrogen atom) | 109.8

### O=C(O)c1cnc(C2CC2)nc1

C-O: O=[C]c1cnc(C2CC2)nc1 + [OH] (hydroxyl radical) | 110.0
C-C: O=[C]O + [c]1cnc(C2CC2)nc1 | 108.0
C-C: O=C(O)c1cn[c]nc1 + [CH]1CC1 | 115.0
O-H: [O]C(=O)c1cnc(C2CC2)nc1 + [H] (hydrogen atom) | 110.9
C-H: O=C(O)c1[c]nc(C2CC2)nc1 + [H] (hydrogen atom) | 107.2
C-H: O=C(O)c1cnc([C]2CC2)nc1 + [H] (hydrogen atom) | 102.9
C-H: O=C(O)c1cnc(C2[CH]C2)nc1 + [H] (hydrogen atom) | 110.7